Conformers, calculated (gas phase, atoms numbered as in the SMILES, hydrogens last, machine-learned potential, ±0.1 kcal/mol)

C=C(C)CO/C=C/c1ccc(OC)cc1:

conformer,shape,ΔE (kcal/mol)
1,C1-C2-C4-O5 -128°; C2-C4-O5-C6 -177°; C4-O5-C6-C7 -3°; C6-C7-C8-C9 153°; C10-C11-O12-C13 -1°,0.00
2,C1-C2-C4-O5 126°; C2-C4-O5-C6 -180°; C4-O5-C6-C7 -1°; C6-C7-C8-C9 154°; C10-C11-O12-C13 180°,0.03
3,C1-C2-C4-O5 1°; C2-C4-O5-C6 178°; C4-O5-C6-C7 1°; C6-C7-C8-C9 -154°; C10-C11-O12-C13 179°,0.24
4,C1-C2-C4-O5 3°; C2-C4-O5-C6 83°; C4-O5-C6-C7 -8°; C6-C7-C8-C9 156°; C10-C11-O12-C13 0°,0.49
5,C1-C2-C4-O5 5°; C2-C4-O5-C6 83°; C4-O5-C6-C7 -9°; C6-C7-C8-C9 -31°; C10-C11-O12-C13 0°,0.59

C=C(C)CO/C=C\c1ccc(OC)cc1:

conformer,shape,ΔE (kcal/mol)
1,C1-C2-C4-O5 129°; C2-C4-O5-C6 -69°; C4-O5-C6-C7 158°; C6-C7-C8-C9 6°; C10-C11-O12-C13 1°,0.00
2,C1-C2-C4-O5 -128°; C2-C4-O5-C6 67°; C4-O5-C6-C7 -176°; C6-C7-C8-C9 179°; C10-C11-O12-C13 179°,0.07
3,C1-C2-C4-O5 1°; C2-C4-O5-C6 82°; C4-O5-C6-C7 -158°; C6-C7-C8-C9 173°; C10-C11-O12-C13 -179°,0.40
4,C1-C2-C4-O5 125°; C2-C4-O5-C6 171°; C4-O5-C6-C7 177°; C6-C7-C8-C9 -5°; C10-C11-O12-C13 179°,0.85
5,C1-C2-C4-O5 -123°; C2-C4-O5-C6 -168°; C4-O5-C6-C7 -172°; C6-C7-C8-C9 -178°; C10-C11-O12-C13 -1°,0.87

Nc1ccc([C@@H](F)CS)cc1:

conformer,shape,ΔE (kcal/mol)
1,H12-N1-C2-C3 -26°; C4-C5-C6-F7 133°; C5-C6-C8-S9 67°; C6-C8-S9-H19 -63°,0.00
2,H12-N1-C2-C3 -156°; C4-C5-C6-F7 138°; C5-C6-C8-S9 177°; C6-C8-S9-H19 58°,0.37
3,H12-N1-C2-C3 156°; C4-C5-C6-F7 -25°; C5-C6-C8-S9 -59°; C6-C8-S9-H19 68°,1.49
4,H12-N1-C2-C3 -27°; C4-C5-C6-F7 -48°; C5-C6-C8-S9 67°; C6-C8-S9-H19 75°,1.49
5,H12-N1-C2-C3 -27°; C4-C5-C6-F7 153°; C5-C6-C8-S9 -62°; C6-C8-S9-H19 -66°,1.55

C=C[C@@H](Cl)CCc1ccccc1:

conformer,shape,ΔE (kcal/mol)
1,C1-C2-C3-Cl4 118°; C2-C3-C5-C6 177°; C3-C5-C6-C7 -58°; C5-C6-C7-C8 104°,0.00
2,C1-C2-C3-Cl4 116°; C2-C3-C5-C6 64°; C3-C5-C6-C7 62°; C5-C6-C7-C8 -114°,0.43
3,C1-C2-C3-Cl4 -4°; C2-C3-C5-C6 172°; C3-C5-C6-C7 -60°; C5-C6-C7-C8 101°,0.68
4,C1-C2-C3-Cl4 -124°; C2-C3-C5-C6 177°; C3-C5-C6-C7 -58°; C5-C6-C7-C8 -73°,0.84
5,C1-C2-C3-Cl4 119°; C2-C3-C5-C6 177°; C3-C5-C6-C7 -177°; C5-C6-C7-C8 90°,1.03

FC(F)[C@@H]1CC[C@H]2CNO[C@H]2C1:

conformer,shape,ΔE (kcal/mol)
1,F1-C2-C4-C5 -60°; C2 on C4 equatorial; C8 on C7 equatorial; O10 on C11 axial,0.00
2,F1-C2-C4-C5 -56°,1.77
3,F1-C2-C4-C5 -59°,2.48
4,F1-C2-C4-C5 -54°; C2 on C4 axial; C8 on C7 axial; O10 on C11 equatorial,3.84
5,F1-C2-C4-C5 -59°,4.28

C#CCCOCO:

conformer,shape,ΔE (kcal/mol)
1,C2-C3-C4-O5 179°; C3-C4-O5-C6 179°; C4-O5-C6-O7 -69°; O5-C6-O7-H15 -65°,0.00
2,C2-C3-C4-O5 68°; C3-C4-O5-C6 -173°; C4-O5-C6-O7 68°; O5-C6-O7-H15 62°,0.64
3,C2-C3-C4-O5 -66°; C3-C4-O5-C6 174°; C4-O5-C6-O7 68°; O5-C6-O7-H15 66°,0.70
4,C2-C3-C4-O5 -178°; C3-C4-O5-C6 -88°; C4-O5-C6-O7 -70°; O5-C6-O7-H15 -63°,0.87
5,C2-C3-C4-O5 67°; C3-C4-O5-C6 -106°; C4-O5-C6-O7 -71°; O5-C6-O7-H15 -62°,1.09

15
C#CCCOCO conformer 1, 0.00 kcal/mol
C -1.87 0.57 -2.96
C -1.37 -0.07 -2.07
C -0.75 -0.81 -0.97
C -0.13 0.13 0.04
O 0.42 -0.67 1.08
C 1.04 0.08 2.07
O 2.22 0.70 1.64
H -2.31 1.13 -3.74
H 0.02 -1.47 -1.36
H -1.49 -1.43 -0.48
H 0.64 0.74 -0.42
H -0.89 0.80 0.46
H 1.23 -0.61 2.89
H 0.39 0.90 2.41
H 2.85 0.01 1.43

15
C#CCCOCO conformer 2, 0.64 kcal/mol
C 2.95 -0.03 0.48
C 2.08 0.09 -0.34
C 1.01 0.21 -1.33
C -0.34 -0.23 -0.80
O -0.74 0.69 0.20
C -1.90 0.30 0.86
O -1.71 -0.85 1.66
H 3.73 -0.13 1.20
H 1.26 -0.39 -2.21
H 0.94 1.25 -1.66
H -1.07 -0.23 -1.61
H -0.27 -1.24 -0.38
H -2.69 0.03 0.16
H -2.20 1.16 1.46
H -1.06 -0.63 2.32

15
C#CCCOCO conformer 3, 0.70 kcal/mol
C -2.54 0.84 -1.74
C -1.87 0.99 -0.74
C -1.05 1.17 0.45
C 0.34 0.58 0.31
O 0.21 -0.82 0.22
C 1.42 -1.47 -0.05
O 2.33 -1.39 1.02
H -3.13 0.71 -2.61
H -0.96 2.24 0.66
H -1.54 0.72 1.31
H 0.94 0.85 1.18
H 0.83 0.97 -0.59
H 1.92 -1.00 -0.90
H 1.15 -2.50 -0.28
H 1.96 -1.89 1.75

15
C#CCCOCO conformer 4, 0.87 kcal/mol
C -1.16 3.13 -0.87
C -1.16 1.97 -0.56
C -1.11 0.55 -0.21
C 0.22 -0.07 -0.63
O 0.24 -1.46 -0.34
C 0.69 -1.74 0.96
O 2.06 -1.49 1.13
H -1.17 4.16 -1.14
H -1.92 0.02 -0.70
H -1.25 0.45 0.87
H 0.34 0.02 -1.71
H 1.05 0.44 -0.15
H 0.45 -2.80 1.12
H 0.19 -1.13 1.70
H 2.54 -2.07 0.53